## Calculated effects of one substituent (isolated molecules, 298.15 K, machine-learned potential, ±0.6 kcal/mol)

### Bond dissociation enthalpy

substituent,molecule,product,bond dissociation enthalpy (kcal/mol)
4-aminophenyl,Nc1ccc(C2C=C2)cc1,Nc1ccc(C2[C]=C2)cc1 + [H],102.2
4-methylphenyl,Cc1ccc(C2C=C2)cc1,Cc1ccc(C2[C]=C2)cc1 + [H],103.0
phenyl,C1=CC1c1ccccc1,[C]1=CC1c1ccccc1 + [H],103.4
2-furyl,C1=CC1c1ccco1,[C]1=CC1c1ccco1 + [H],105.4
2-thienyl,C1=CC1c1cccs1,[C]1=CC1c1cccs1 + [H],105.5
vinyl,C=CC1C=C1,C=CC1[C]=C1 + [H],105.9
methylthio,CSC1C=C1,CSC1[C]=C1 + [H],106.4
cyclobutyl,C1=CC1C1CCC1,[C]1=CC1C1CCC1 + [H],107.4
methyl,CC1C=C1,CC1[C]=C1 + [H],107.4
ethyl,CCC1C=C1,CCC1[C]=C1 + [H],107.5
hydroxymethyl,OCC1C=C1,OCC1[C]=C1 + [H],107.5
isopropyl,CC(C)C1C=C1,CC(C)C1[C]=C1 + [H],107.6
trimethylsilyl,C[Si](C)(C)C1C=C1,C[Si](C)(C)C1[C]=C1 + [H],107.8
2-oxopropyl,CC(=O)CC1C=C1,CC(=O)CC1[C]=C1 + [H],107.8
cyanomethyl,N#CCC1C=C1,N#CCC1[C]=C1 + [H],109.4
fluoro,FC1C=C1,FC1[C]=C1 + [H],109.4
methylsulfinyl,CS(=O)C1C=C1,CS(=O)C1[C]=C1 + [H],109.8
methoxycarbonyl,COC(=O)C1C=C1,COC(=O)C1[C]=C1 + [H],110.4
methylsulfonyl,CS(=O)(=O)C1C=C1,CS(=O)(=O)C1[C]=C1 + [H],112.2
nitro,O=[N+]([O-])C1C=C1,O=[N+]([O-])C1[C]=C1 + [H],113.4

### Diels-Alder reaction with 1,3-butadiene with C=CC=C

substituent,molecule,product,reaction enthalpy (kcal/mol)
cyclopropyl,C=CC(OC(=O)CC1CC1)C(N)=O,NC(=O)C(OC(=O)CC1CC1)C1CC=CCC1,-42.2
H,C=CC(OC(C)=O)C(N)=O,CC(=O)OC(C(N)=O)C1CC=CCC1,-42.1
4-aminophenyl,C=CC(OC(=O)Cc1ccc(N)cc1)C(N)=O,NC(=O)C(OC(=O)Cc1ccc(N)cc1)C1CC=CCC1,-41.9
methylsulfonyl,C=CC(OC(=O)CS(C)(=O)=O)C(N)=O,CS(=O)(=O)CC(=O)OC(C(N)=O)C1CC=CCC1,-41.8
mercapto,C=CC(OC(=O)CS)C(N)=O,NC(=O)C(OC(=O)CS)C1CC=CCC1,-41.2
4-chlorophenyl,C=CC(OC(=O)Cc1ccc(Cl)cc1)C(N)=O,NC(=O)C(OC(=O)Cc1ccc(Cl)cc1)C1CC=CCC1,-40.9
methoxycarbonyl,C=CC(OC(=O)CC(=O)OC)C(N)=O,COC(=O)CC(=O)OC(C(N)=O)C1CC=CCC1,-40.8
methylthio,C=CC(OC(=O)CSC)C(N)=O,CSCC(=O)OC(C(N)=O)C1CC=CCC1,-39.6

### Hydration of the carbonyl group with O

substituent,molecule,product,reaction enthalpy (kcal/mol)
cyano,N#CCC(=O)C(O)C(=O)O,N#CCC(O)(O)C(O)C(=O)O,-9.4
hydroxy,O=C(O)C(O)C(=O)CO,O=C(O)C(O)C(O)(O)CO,-7.0
vinyl,C=CCC(=O)C(O)C(=O)O,C=CCC(O)(O)C(O)C(=O)O,-6.4
H,CC(=O)C(O)C(=O)O,CC(O)(O)C(O)C(=O)O,-6.2
4-methylphenyl,Cc1ccc(CC(=O)C(O)C(=O)O)cc1,Cc1ccc(CC(O)(O)C(O)C(=O)O)cc1,-6.0
4-fluorophenyl,O=C(O)C(O)C(=O)Cc1ccc(F)cc1,O=C(O)C(O)C(O)(O)Cc1ccc(F)cc1,-5.7
dimethylphosphino,CP(C)CC(=O)C(O)C(=O)O,CP(C)CC(O)(O)C(O)C(=O)O,-4.7
trimethylsilyl,C[Si](C)(C)CC(=O)C(O)C(=O)O,C[Si](C)(C)CC(O)(O)C(O)C(=O)O,-1.2